**Conformers, computed (gas phase, atoms numbered as in the SMILES, hydrogens last, from a machine-learned potential, ±0.1 kcal/mol)**

COC(=O)[C@@H]1CC[C@@H]2SCC[C@@H]([C@H](O)[Si](C)(C)C)[C@@H]2C1

| conformer | shape | energy above the lowest (kcal/mol) |
| --- | --- | --- |
| 1 | C1-O2-C3-O4 1°; O2-C3-C5-C6 -163°; C11-C12-C13-O14 -56°; C12-C13-O14-H36 -178°; C12-C13-Si15-C16 -87°; C3 on C5 equatorial; S9 on C8 axial; C12 on C19 equatorial; C7 on C8 equatorial; C13 on C12 axial; C20 on C19 axial | 0.00 |
| 2 | C1-O2-C3-O4 -1°; O2-C3-C5-C6 -72°; C11-C12-C13-O14 -59°; C12-C13-O14-H36 62°; C12-C13-Si15-C16 157°; C3 on C5 equatorial; S9 on C8 axial; C12 on C19 equatorial; C7 on C8 equatorial; C13 on C12 axial; C20 on C19 axial | 0.41 |
| 3 | C1-O2-C3-O4 1°; O2-C3-C5-C6 -159°; C11-C12-C13-O14 -56°; C12-C13-O14-H36 -61°; C12-C13-Si15-C16 162°; C3 on C5 equatorial; S9 on C8 axial; C12 on C19 equatorial; C7 on C8 equatorial; C13 on C12 axial; C20 on C19 axial | 0.93 |
| 4 | C1-O2-C3-O4 -1°; O2-C3-C5-C6 -69°; C11-C12-C13-O14 70°; C12-C13-O14-H36 171°; C12-C13-Si15-C16 79°; C3 on C5 equatorial; S9 on C8 axial; C12 on C19 equatorial; C7 on C8 equatorial; C13 on C12 axial; C20 on C19 axial | 2.06 |

COC(=O)[C@@H]1CC[C@@H]2SCC[C@@H]([C@H](O)[Si](C)(C)C)[C@H]2C1

| conformer | shape | energy above the lowest (kcal/mol) |
| --- | --- | --- |
| 1 | C1-O2-C3-O4 0°; O2-C3-C5-C6 174°; C11-C12-C13-O14 31°; C12-C13-O14-H36 40°; C12-C13-Si15-C16 58° | 0.00 |
| 2 | C1-O2-C3-O4 0°; O2-C3-C5-C6 172°; C11-C12-C13-O14 52°; C12-C13-O14-H36 -72°; C12-C13-Si15-C16 -167° | 3.28 |
| 3 | C1-O2-C3-O4 0°; O2-C3-C5-C6 -145°; C11-C12-C13-O14 -50°; C12-C13-O14-H36 77°; C12-C13-Si15-C16 55° | 3.72 |
| 4 | C1-O2-C3-O4 2°; O2-C3-C5-C6 34°; C11-C12-C13-O14 -47°; C12-C13-O14-H36 176°; C12-C13-Si15-C16 173° | 4.60 |
| 5 | C1-O2-C3-O4 1°; O2-C3-C5-C6 -162°; C11-C12-C13-O14 24°; C12-C13-O14-H36 50°; C12-C13-Si15-C16 56° | 5.28 |

CCC(F)(F)[C@@H](Cc1ncncc1C(N)=O)OC(=O)[C@@H]1C[C@@H]1F

| conformer | shape | energy above the lowest (kcal/mol) |
| --- | --- | --- |
| 1 | C1-C2-C3-F4 178°; C2-C3-C6-C7 64°; C3-C6-C7-C8 -180°; C6-C7-C8-N9 63°; C12-C13-C14-N15 -49° | 0.00 |
| 2 | C1-C2-C3-F4 59°; C2-C3-C6-C7 -175°; C3-C6-C7-C8 -176°; C6-C7-C8-N9 18°; C12-C13-C14-N15 -36° | 1.02 |
| 3 | C1-C2-C3-F4 -179°; C2-C3-C6-C7 -168°; C3-C6-C7-C8 -65°; C6-C7-C8-N9 -66°; C12-C13-C14-N15 46° | 1.28 |
| 4 | C1-C2-C3-F4 177°; C2-C3-C6-C7 -53°; C3-C6-C7-C8 -159°; C6-C7-C8-N9 72°; C12-C13-C14-N15 41° | 1.90 |
| 5 | C1-C2-C3-F4 -58°; C2-C3-C6-C7 179°; C3-C6-C7-C8 174°; C6-C7-C8-N9 37°; C12-C13-C14-N15 -135°; hydrogen bond N15-H···O19 1.92 Å | 2.34 |

CCC(F)(F)[C@@H](Cc1ncncc1C(N)=O)OC(=O)[C@H]1C[C@@H]1F

| conformer | shape | energy above the lowest (kcal/mol) |
| --- | --- | --- |
| 1 | C1-C2-C3-F4 -58°; C2-C3-C6-C7 -180°; C3-C6-C7-C8 174°; C6-C7-C8-N9 -107°; C12-C13-C14-N15 52° | 0.00 |
| 2 | C1-C2-C3-F4 -180°; C2-C3-C6-C7 -172°; C3-C6-C7-C8 -170°; C6-C7-C8-N9 81°; C12-C13-C14-N15 128° | 1.74 |
| 3 | C1-C2-C3-F4 176°; C2-C3-C6-C7 63°; C3-C6-C7-C8 -151°; C6-C7-C8-N9 69°; C12-C13-C14-N15 40° | 2.45 |
| 4 | C1-C2-C3-F4 -52°; C2-C3-C6-C7 -55°; C3-C6-C7-C8 -174°; C6-C7-C8-N9 15°; C12-C13-C14-N15 -34° | 3.24 |
| 5 | C1-C2-C3-F4 -56°; C2-C3-C6-C7 -174°; C3-C6-C7-C8 -72°; C6-C7-C8-N9 117°; C12-C13-C14-N15 -41° | 3.59 |

CCC(F)(F)[C@@H](Cc1ncncc1C(N)=O)OC(=O)[C@H]1C[C@H]1F

| conformer | shape | energy above the lowest (kcal/mol) |
| --- | --- | --- |
| 1 | C1-C2-C3-F4 -65°; C2-C3-C6-C7 60°; C3-C6-C7-C8 178°; C6-C7-C8-N9 -111°; C12-C13-C14-N15 47° | 0.00 |
| 2 | C1-C2-C3-F4 -179°; C2-C3-C6-C7 -177°; C3-C6-C7-C8 74°; C6-C7-C8-N9 76°; C12-C13-C14-N15 -46° | 0.83 |
| 3 | C1-C2-C3-F4 -56°; C2-C3-C6-C7 60°; C3-C6-C7-C8 36°; C6-C7-C8-N9 -107°; C12-C13-C14-N15 56° | 2.55 |
| 4 | C1-C2-C3-F4 -55°; C2-C3-C6-C7 -173°; C3-C6-C7-C8 -70°; C6-C7-C8-N9 116°; C12-C13-C14-N15 -41° | 3.15 |
| 5 | C1-C2-C3-F4 -159°; C2-C3-C6-C7 -174°; C3-C6-C7-C8 -72°; C6-C7-C8-N9 117°; C12-C13-C14-N15 -41° | 4.53 |

O=C(Nc1nccnn1)NC1CCCCC1

| conformer | shape | energy above the lowest (kcal/mol) |
| --- | --- | --- |
| 1 | O1-C2-N3-C4 -178°; C2-N3-C4-N5 -179°; O1-C2-N10-C11 4°; C2-N10-C11-C12 82°; N10 on C11 axial; hydrogen bond N10-H···N9 1.93 Å | 0.00 |
| 2 | O1-C2-N3-C4 178°; C2-N3-C4-N5 -179°; O1-C2-N10-C11 -1°; C2-N10-C11-C12 63°; N10 on C11 equatorial; hydrogen bond N10-H···N9 1.93 Å | 1.10 |
| 3 | O1-C2-N3-C4 178°; C2-N3-C4-N5 2°; O1-C2-N10-C11 -1°; C2-N10-C11-C12 63°; N10 on C11 equatorial; hydrogen bond N10-H···N5 1.96 Å | 2.27 |
| 4 | O1-C2-N3-C4 176°; C2-N3-C4-N5 -177°; O1-C2-N10-C11 -4°; C2-N10-C11-C12 158°; hydrogen bond N10-H···N9 1.95 Å | 6.22 |
| 5 | O1-C2-N3-C4 -176°; C2-N3-C4-N5 178°; O1-C2-N10-C11 4°; C2-N10-C11-C12 -159°; hydrogen bond N10-H···N9 1.94 Å | 6.30 |